Computed vibrations of CCNc1ccccc1, C8H11N (isolated molecules, harmonic)

Frequencies (harmonic, cm-1): 70, 107, 154, 232, 267, 337, 397, 415, 498, 530, 622, 626, 703, 762, 822, 836, 843, 889, 949, 974, 991, 1012, 1050, 1091, 1102, 1165, 1171, 1185, 1200, 1286, 1305, 1345, 1363, 1387, 1422, 1468, 1502, 1509, 1528, 1537, 1546, 1637, 1658, 2982, 3040, 3057, 3116, 3134, 3166, 3182, 3191, 3206, 3213, 3591
Zero-point energy: 457 kJ/mol
Entropy at 298.15 K (vibrations below 60 cm^-1 counted as 60): 377.8 J/(mol K)
Rotational constants (GHz): 4.824, 0.898, 0.766